Distorted molecules: computed positions (pm) and forces (nN, ±0.014); atoms in the order of the SMILES, hydrogens last

N#Cc1ccc(C/N=C/C2CC2)cc1

Energy above the relaxed shape: 54 zJ

| atom | x (pm) | y (pm) | z (pm) | Fx (nN) | Fy (nN) | Fz (nN) |
| --- | --- | --- | --- | --- | --- | --- |
| N1 | -494.9 | 409.4 | 23.5 | 0.002 | 0.004 | 0.005 |
| C2 | -415.2 | 326.6 | 37.7 | 0.017 | -0.015 | 0.000 |
| C3 | -316.6 | 223.8 | 55.2 | -0.026 | 0.008 | -0.028 |
| C4 | -278.3 | 144.8 | -53.2 | 0.029 | -0.002 | 0.061 |
| C5 | -182.8 | 45.5 | -36.1 | -0.019 | 0.016 | 0.009 |
| C6 | -124.7 | 24.0 | 88.8 | 0.036 | -0.037 | -0.020 |
| C7 | -22.8 | -85.3 | 110.7 | -0.056 | 0.035 | -0.015 |
| N8 | 37.4 | -129.4 | -13.5 | -0.022 | 0.009 | 0.053 |
| C9 | 164.0 | -125.0 | -20.5 | -0.273 | -0.436 | 0.141 |
| C10 | 237.6 | -166.8 | -140.3 | -1.597 | -0.462 | 1.307 |
| C11 | 361.8 | -93.1 | -165.2 | 1.637 | 1.235 | -9.145 |
| C12 | 373.4 | -230.3 | -121.6 | 0.381 | -1.633 | 1.786 |
| C13 | -163.5 | 103.9 | 196.4 | 0.019 | -0.007 | 0.037 |
| C14 | -258.8 | 203.3 | 180.6 | -0.023 | 0.018 | 0.013 |
| H15 | -323.2 | 161.6 | -149.9 | -0.020 | 0.004 | -0.038 |
| H16 | -152.2 | -15.9 | -119.5 | 0.007 | -0.003 | 0.000 |
| H17 | 52.0 | -50.7 | 183.2 | 0.002 | -0.001 | -0.002 |
| H18 | -73.9 | -171.2 | 155.1 | 0.025 | 0.025 | -0.016 |
| H19 | 225.1 | -89.0 | 63.6 | 0.008 | 0.001 | -0.013 |
| H20 | 176.1 | -202.7 | -221.3 | 0.136 | 0.253 | -0.124 |
| H21 | 392.3 | -10.0 | -111.0 | 0.491 | 1.651 | 2.045 |
| H22 | 383.3 | -75.6 | -280.5 | -0.680 | -0.460 | 4.027 |
| H23 | 399.8 | -310.1 | -189.1 | 0.160 | 0.240 | -0.152 |
| H24 | 408.6 | -242.6 | -20.2 | -0.229 | -0.438 | 0.098 |
| H25 | -118.3 | 88.5 | 293.5 | -0.006 | 0.001 | -0.018 |
| H26 | -288.4 | 265.1 | 264.1 | 0.002 | -0.004 | -0.010 |

CCCNC(=O)[C@H](N)c1ccc(C)cc1

Energy above the relaxed shape: 1265 zJ

| atom | x (pm) | y (pm) | z (pm) | Fx (nN) | Fy (nN) | Fz (nN) |
| --- | --- | --- | --- | --- | --- | --- |
| C1 | 147.1 | -58.5 | 270.3 | -3.807 | 2.133 | 1.891 |
| C2 | 166.7 | -175.4 | 194.5 | 5.874 | -10.649 | -6.230 |
| C3 | 291.6 | -144.7 | 79.1 | -14.955 | -2.434 | -1.137 |
| N4 | 227.3 | -71.7 | -28.6 | 16.048 | 17.379 | 17.779 |
| C5 | 156.6 | -99.0 | -120.9 | -5.663 | 11.166 | -6.071 |
| O6 | 124.2 | -203.8 | -137.2 | -7.044 | -22.549 | -5.875 |
| C7 | 87.7 | 9.6 | -197.2 | 0.684 | 6.780 | 2.897 |
| N8 | 173.3 | 124.8 | -201.3 | -5.990 | 3.966 | 4.393 |
| C9 | -48.5 | 58.5 | -129.2 | 1.408 | -8.160 | -6.412 |
| C10 | -149.2 | -36.8 | -174.4 | 3.904 | 2.498 | 0.737 |
| C11 | -266.5 | -15.9 | -119.4 | -12.229 | -0.394 | 1.570 |
| C12 | -294.0 | 85.8 | -29.2 | 0.070 | 3.995 | 6.253 |
| C13 | -432.8 | 105.5 | 51.9 | 2.277 | 7.387 | -9.731 |
| C14 | -188.3 | 174.1 | 22.0 | -4.439 | -6.355 | -6.216 |
| C15 | -71.7 | 161.3 | -44.0 | 9.982 | 0.812 | 2.539 |
| H16 | 225.8 | -12.3 | 320.9 | 2.792 | 0.486 | 0.758 |
| H17 | 74.8 | -79.9 | 343.8 | -1.475 | -0.354 | 2.184 |
| H18 | 96.2 | 15.0 | 214.8 | -0.614 | 1.924 | -1.668 |
| H19 | 78.4 | -232.1 | 136.0 | 2.701 | 3.191 | 2.180 |
| H20 | 216.9 | -268.8 | 253.1 | -1.922 | 3.542 | -1.270 |
| H21 | 367.4 | -123.0 | 135.5 | 7.053 | 5.250 | 3.792 |
| H22 | 316.9 | -226.0 | 30.1 | 1.747 | -7.741 | -2.497 |
| H23 | 246.2 | 35.0 | -5.3 | -1.554 | -4.144 | -2.484 |
| H24 | 75.6 | -22.8 | -294.4 | -1.803 | -2.012 | -2.942 |
| H25 | 137.5 | 210.4 | -240.6 | -1.832 | -0.113 | 0.400 |
| H26 | 254.7 | 124.1 | -242.6 | 8.834 | -2.315 | -4.043 |
| H27 | -141.6 | -121.3 | -239.9 | 1.528 | 0.115 | -0.530 |
| H28 | -374.5 | -68.7 | -146.1 | 5.089 | 1.004 | 0.519 |
| H29 | -428.1 | 215.2 | 88.2 | -0.477 | -3.012 | -0.582 |
| H30 | -437.9 | 42.2 | 127.7 | -1.016 | -4.592 | 5.022 |
| H31 | -515.3 | 102.2 | -28.0 | 1.346 | -0.512 | 2.593 |
| H32 | -209.9 | 252.4 | 79.4 | -1.263 | 4.277 | 4.124 |
| H33 | 38.6 | 204.3 | -3.0 | -5.256 | -0.562 | -1.944 |

C=CO[C@H](C=O)/C=C\CC

Energy above the relaxed shape: 235 zJ

| atom | x (pm) | y (pm) | z (pm) | Fx (nN) | Fy (nN) | Fz (nN) |
| --- | --- | --- | --- | --- | --- | --- |
| C1 | -18.6 | -329.3 | 109.9 | 0.736 | 6.943 | 0.158 |
| C2 | 8.4 | -242.1 | 212.4 | 0.152 | -3.514 | -1.141 |
| O3 | 25.0 | -108.8 | 205.4 | -0.501 | -0.539 | 0.021 |
| C4 | 7.0 | -47.6 | 76.9 | 6.311 | 1.638 | 3.758 |
| C5 | 131.1 | -83.3 | -10.8 | -3.545 | 0.489 | 1.268 |
| O6 | 123.0 | -85.4 | -129.9 | 0.777 | -0.143 | -1.199 |
| C7 | 17.7 | 100.2 | 112.6 | -7.135 | -0.998 | -14.376 |
| C8 | -30.7 | 189.6 | 14.2 | 1.912 | -1.430 | 6.903 |
| C9 | -101.2 | 158.7 | -112.0 | 0.338 | 3.030 | -0.777 |
| C10 | -22.8 | 215.2 | -228.7 | 8.529 | 0.023 | 2.114 |
| H11 | -31.2 | -294.2 | 6.9 | -0.013 | -0.259 | 0.711 |
| H12 | -26.5 | -428.9 | 126.4 | -0.294 | -4.315 | 1.078 |
| H13 | 28.5 | -283.0 | 313.4 | -0.458 | 0.950 | -1.096 |
| H14 | -76.6 | -81.6 | 28.1 | -3.676 | -0.739 | -1.535 |
| H15 | 217.0 | -103.9 | 50.0 | 1.859 | -0.294 | 0.307 |
| H16 | 60.8 | 130.1 | 194.0 | 3.861 | 2.364 | 7.339 |
| H17 | -22.6 | 293.6 | 52.5 | -0.267 | -0.746 | -1.588 |
| H18 | -122.9 | 55.7 | -127.4 | -0.045 | -1.228 | -0.081 |
| H19 | -192.0 | 216.0 | -116.4 | -1.392 | -0.050 | 0.782 |
| H20 | 83.1 | 158.4 | -227.4 | -3.542 | 1.697 | -0.518 |
| H21 | 13.7 | 323.6 | -223.9 | -1.656 | -2.028 | 0.813 |
| H22 | -61.0 | 203.1 | -323.7 | -1.952 | -0.851 | -2.941 |

Cc1ccc([C@H]2C(=O)NC(=O)[C@@H]2B(O)O)cc1

Energy above the relaxed shape: 155 zJ

| atom | x (pm) | y (pm) | z (pm) | Fx (nN) | Fy (nN) | Fz (nN) |
| --- | --- | --- | --- | --- | --- | --- |
| C1 | 162.7 | -295.0 | 314.2 | 0.021 | -0.039 | -0.006 |
| C2 | 100.9 | -189.1 | 227.4 | 0.030 | 0.030 | -0.012 |
| C3 | -36.3 | -186.8 | 203.6 | -0.040 | 0.009 | -0.010 |
| C4 | -93.3 | -90.3 | 121.1 | 0.039 | -0.004 | 0.019 |
| C5 | -14.0 | 6.5 | 60.5 | -0.010 | 0.001 | -0.043 |
| C6 | -74.9 | 108.4 | -32.1 | -0.330 | -0.113 | -0.298 |
| C7 | -28.8 | 250.6 | -0.5 | -0.036 | -0.137 | -0.040 |
| O8 | -32.9 | 308.0 | 105.0 | 0.021 | 0.038 | 0.005 |
| N9 | 18.5 | 306.5 | -118.9 | 0.050 | 0.295 | -0.129 |
| C10 | 13.2 | 222.5 | -227.4 | 0.093 | -0.406 | 0.836 |
| O11 | 44.6 | 252.8 | -340.7 | -0.105 | -0.025 | -0.514 |
| C12 | -39.4 | 89.2 | -180.7 | -0.502 | 0.094 | -2.155 |
| B13 | -152.2 | 37.5 | -293.9 | -1.480 | -4.891 | 21.090 |
| O14 | -251.4 | -41.4 | -223.9 | 2.001 | 1.825 | -2.771 |
| O15 | -150.0 | 60.7 | -410.7 | 0.588 | 3.353 | -15.609 |
| C16 | 123.4 | 5.1 | 84.3 | -0.016 | -0.042 | 0.024 |
| C17 | 179.8 | -91.3 | 166.7 | 0.010 | -0.011 | 0.017 |
| H18 | 92.9 | -328.8 | 390.6 | 0.001 | 0.004 | -0.007 |
| H19 | 252.2 | -257.8 | 363.7 | -0.009 | -0.001 | -0.002 |
| H20 | 191.4 | -381.8 | 254.7 | -0.009 | 0.027 | 0.021 |
| H21 | -99.6 | -261.1 | 250.3 | -0.003 | 0.002 | -0.004 |
| H22 | -200.0 | -90.5 | 103.5 | -0.013 | -0.002 | -0.021 |
| H23 | -183.2 | 107.5 | -18.5 | 0.004 | -0.004 | -0.009 |
| H24 | 49.8 | 402.1 | -125.1 | -0.027 | -0.019 | 0.027 |
| H25 | 44.3 | 19.1 | -190.1 | -0.056 | 0.011 | -0.030 |
| H26 | -313.6 | -71.7 | -290.5 | -0.460 | -0.347 | 0.208 |
| H27 | -78.1 | 121.7 | -432.6 | 0.223 | 0.327 | -0.570 |
| H28 | 187.0 | 80.5 | 39.5 | 0.014 | 0.022 | -0.012 |
| H29 | 286.5 | -90.2 | 184.9 | -0.001 | 0.002 | -0.001 |

Cc1ccc(COCCO)cc1

Energy above the relaxed shape: 335 zJ

| atom | x (pm) | y (pm) | z (pm) | Fx (nN) | Fy (nN) | Fz (nN) |
| --- | --- | --- | --- | --- | --- | --- |
| C1 | -64.1 | -298.4 | -291.5 | 2.063 | 9.153 | -6.690 |
| C2 | -58.9 | -169.1 | -212.5 | -0.017 | -2.607 | 0.667 |
| C3 | -171.8 | -139.0 | -136.4 | 2.812 | 4.812 | 0.126 |
| C4 | -169.7 | -17.2 | -63.8 | 0.466 | -1.980 | 1.466 |
| C5 | -53.2 | 59.9 | -48.5 | -3.131 | -1.119 | -0.190 |
| C6 | -48.1 | 180.6 | 41.1 | -4.820 | 1.594 | -0.717 |
| O7 | 58.2 | 187.9 | 124.3 | 2.780 | -0.096 | 2.953 |
| C8 | 57.9 | 89.8 | 231.3 | -4.518 | -3.883 | -8.210 |
| C9 | 167.3 | 114.4 | 314.6 | 7.969 | -1.022 | 2.221 |
| O10 | 170.5 | 246.8 | 368.1 | 3.278 | -9.390 | 9.523 |
| C11 | 53.0 | 23.2 | -125.0 | 3.120 | -0.352 | -1.321 |
| C12 | 57.7 | -92.0 | -204.4 | -5.820 | 1.932 | 2.865 |
| H13 | 26.2 | -346.7 | -292.5 | 3.530 | -2.004 | 0.031 |
| H14 | -137.4 | -357.6 | -262.6 | -5.483 | -4.260 | 1.860 |
| H15 | -81.8 | -259.0 | -405.9 | 0.338 | -2.238 | 3.989 |
| H16 | -257.6 | -198.7 | -138.3 | -1.731 | -1.285 | -0.053 |
| H17 | -251.2 | 2.1 | 3.4 | -0.793 | 0.464 | 0.030 |
| H18 | -146.0 | 188.1 | 106.2 | 2.165 | -0.280 | -2.235 |
| H19 | -42.4 | 270.7 | -25.1 | -0.277 | -0.819 | 1.024 |
| H20 | -40.0 | 83.9 | 276.4 | -0.650 | 0.901 | 0.811 |
| H21 | 64.0 | -13.3 | 173.5 | 0.482 | 2.481 | 2.318 |
| H22 | 265.6 | 95.8 | 252.7 | -2.632 | 0.757 | 1.604 |
| H23 | 171.9 | 30.3 | 391.7 | -0.224 | 2.652 | -0.595 |
| H24 | 145.6 | 301.1 | 306.7 | -3.574 | 7.580 | -9.092 |
| H25 | 139.1 | 87.6 | -121.4 | 0.712 | 0.018 | 0.058 |
| H26 | 138.8 | -117.6 | -259.1 | 3.958 | -1.010 | -2.442 |

CCC(=O)/N=C/C(C)C

Energy above the relaxed shape: 237 zJ

| atom | x (pm) | y (pm) | z (pm) | Fx (nN) | Fy (nN) | Fz (nN) |
| --- | --- | --- | --- | --- | --- | --- |
| C1 | 349.6 | -189.2 | -44.6 | 1.422 | 3.478 | 7.192 |
| C2 | 245.4 | -84.1 | -67.9 | -2.610 | 2.476 | -4.024 |
| C3 | 132.8 | -62.1 | 36.1 | 5.193 | -2.624 | 0.752 |
| O4 | 146.1 | -114.8 | 146.9 | -1.926 | 1.645 | -2.032 |
| N5 | 36.6 | 28.3 | -7.0 | -5.198 | -1.263 | 1.622 |
| C6 | -86.7 | -14.0 | 16.6 | 6.400 | -3.732 | 1.927 |
| C7 | -206.7 | 59.1 | 1.0 | -0.517 | 3.945 | -7.649 |
| C8 | -285.6 | 72.1 | 120.6 | -1.989 | -1.987 | 5.220 |
| C9 | -180.3 | 201.2 | -60.8 | 6.453 | -3.125 | -2.757 |
| H10 | 425.8 | -186.6 | -117.1 | 1.218 | -0.205 | -1.435 |
| H11 | 311.2 | -285.8 | -25.6 | -0.863 | -1.625 | -0.336 |
| H12 | 399.1 | -159.2 | 62.2 | -1.273 | -1.303 | -3.936 |
| H13 | 286.4 | 20.1 | -92.2 | -0.309 | -2.176 | 1.063 |
| H14 | 193.8 | -104.6 | -167.8 | 0.490 | 0.188 | 1.786 |
| H15 | -101.6 | -120.6 | 59.6 | 0.630 | 2.470 | -0.929 |
| H16 | -259.3 | 6.7 | -83.0 | -0.226 | 0.037 | 1.315 |
| H17 | -310.3 | -29.5 | 169.0 | 0.439 | 2.423 | -1.089 |
| H18 | -230.9 | 131.7 | 195.8 | -0.214 | -0.526 | -0.319 |
| H19 | -377.3 | 126.1 | 102.0 | -0.537 | -0.108 | -0.148 |
| H20 | -267.4 | 248.0 | -87.0 | -3.516 | 2.236 | -0.178 |
| H21 | -110.3 | 257.0 | 0.6 | -0.788 | 0.539 | 0.674 |
| H22 | -117.0 | 198.2 | -162.6 | -2.279 | -0.763 | 3.281 |